Conformers (calculated, isolated molecules, atoms numbered as in the SMILES, hydrogens last, ±0.1 kcal/mol)

**NNC[C@@H](CS(N)(=O)=O)n1cnnn1**

| conformer | shape | ΔE (kcal/mol) |
| --- | --- | --- |
| 1 | H15-N1-N2-C3 -89°; N1-N2-C3-C4 77°; N2-C3-C4-C5 61°; C3-C4-C5-S6 -176°; C4-C5-S6-N7 -82° | 0.00 |
| 2 | H15-N1-N2-C3 163°; N1-N2-C3-C4 -73°; N2-C3-C4-C5 172°; C3-C4-C5-S6 -86°; C4-C5-S6-N7 -64° | 0.20 |
| 3 | H15-N1-N2-C3 161°; N1-N2-C3-C4 -71°; N2-C3-C4-C5 177°; C3-C4-C5-S6 -78°; C4-C5-S6-N7 -173° | 0.26 |
| 4 | H15-N1-N2-C3 110°; N1-N2-C3-C4 66°; N2-C3-C4-C5 75°; C3-C4-C5-S6 -73°; C4-C5-S6-N7 85° | 0.39 |
| 5 | H15-N1-N2-C3 155°; N1-N2-C3-C4 -170°; N2-C3-C4-C5 66°; C3-C4-C5-S6 -176°; C4-C5-S6-N7 -81° | 1.00 |

**C#Cc1cncc(S)c1**

| conformer | shape | ΔE (kcal/mol) |
| --- | --- | --- |
| 1 | C6-C7-S8-H13 -1° | 0.00 |
| 2 | C6-C7-S8-H13 -180° | 0.31 |

**C=C(/C=C/C(=O)O)c1ccncc1**

| conformer | shape | ΔE (kcal/mol) |
| --- | --- | --- |
| 1 | C1-C2-C3-C4 -180°; C3-C4-C5-O6 0°; C4-C5-O7-H18 180°; C1-C2-C8-C9 90° | 0.00 |
| 2 | C1-C2-C3-C4 180°; C3-C4-C5-O6 179°; C4-C5-O7-H18 180°; C1-C2-C8-C9 -91° | 0.48 |
| 3 | C1-C2-C3-C4 37°; C3-C4-C5-O6 -1°; C4-C5-O7-H18 180°; C1-C2-C8-C9 -150° | 1.06 |
| 4 | C1-C2-C3-C4 36°; C3-C4-C5-O6 178°; C4-C5-O7-H18 180°; C1-C2-C8-C9 31° | 1.35 |
| 5 | C1-C2-C3-C4 29°; C3-C4-C5-O6 -180°; C4-C5-O7-H18 -180°; C1-C2-C8-C9 137° | 2.30 |

**C=C(/C=C\C(=O)O)c1ccncc1**

| conformer | shape | ΔE (kcal/mol) |
| --- | --- | --- |
| 1 | C1-C2-C3-C4 150°; C3-C4-C5-O6 -29°; C4-C5-O7-H18 179°; C1-C2-C8-C9 -43° | 0.00 |
| 2 | C1-C2-C3-C4 -48°; C3-C4-C5-O6 17°; C4-C5-O7-H18 179°; C1-C2-C8-C9 -30° | 0.67 |
| 3 | C1-C2-C3-C4 76°; C3-C4-C5-O6 22°; C4-C5-O7-H18 -179°; C1-C2-C8-C9 32° | 0.93 |
| 4 | C1-C2-C3-C4 -61°; C3-C4-C5-O6 148°; C4-C5-O7-H18 -179°; C1-C2-C8-C9 149° | 1.16 |
| 5 | C1-C2-C3-C4 60°; C3-C4-C5-O6 -177°; C4-C5-O7-H18 -6°; C1-C2-C8-C9 29° | 3.33 |

**CCc1cnccc1OC(F)(F)F**

| conformer | shape | ΔE (kcal/mol) |
| --- | --- | --- |
| 1 | C1-C2-C3-C4 100°; C7-C8-O9-C10 6°; C8-O9-C10-F11 -64° | 0.00 |
| 2 | C1-C2-C3-C4 -101°; C7-C8-O9-C10 -76°; C8-O9-C10-F11 66° | 0.46 |
| 3 | C1-C2-C3-C4 0°; C7-C8-O9-C10 0°; C8-O9-C10-F11 61° | 0.75 |
| 4 | C1-C2-C3-C4 -40°; C7-C8-O9-C10 8°; C8-O9-C10-F11 176° | 1.70 |

**CN1C[C@@H]2CC[C@@H](S[C@@H]3C[C@@H](Br)CN3)CC[C@@H]2[C@H](Br)C1**

| conformer | shape | ΔE (kcal/mol) |
| --- | --- | --- |
| 1 | C6-C7-S8-C9 -65°; C7-S8-C9-C10 -159°; C1 on N2 equatorial; C5 on C4 axial; C16 on C17 equatorial; Br19 on C18 axial | 0.00 |
| 2 | C6-C7-S8-C9 -177°; C7-S8-C9-C10 178° | 1.21 |
| 3 | C6-C7-S8-C9 -175°; C7-S8-C9-C10 180°; C1 on N2 axial; C5 on C4 equatorial; C16 on C17 axial; Br19 on C18 equatorial | 1.96 |
| 4 | C6-C7-S8-C9 -175°; C7-S8-C9-C10 179°; C1 on N2 axial; C5 on C4 equatorial; C16 on C17 axial; Br19 on C18 equatorial | 2.03 |
| 5 | C6-C7-S8-C9 71°; C7-S8-C9-C10 -153° | 2.42 |